## Conformers of O=C(O)[C@H](CO)Nc1ccco1 (calculated, isolated molecules, atoms numbered as in the SMILES, hydrogens last, machine-learned potential, ±0.1 kcal/mol)

conformer	shape	ΔE (kcal/mol)
1	O1-C2-O3-H13 174°; O1-C2-C4-C5 -30°; C2-C4-C5-O6 -62°; C4-C5-O6-H17 80°; C2-C4-N7-C8 -153°	0.00
2	O1-C2-O3-H13 0°; O1-C2-C4-C5 119°; C2-C4-C5-O6 -177°; C4-C5-O6-H17 60°; C2-C4-N7-C8 -132°; hydrogen bond N7-H···O1 2.18 Å	0.50
3	O1-C2-O3-H13 0°; O1-C2-C4-C5 101°; C2-C4-C5-O6 179°; C4-C5-O6-H17 46°; C2-C4-N7-C8 -83°	0.51
4	O1-C2-O3-H13 0°; O1-C2-C4-C5 72°; C2-C4-C5-O6 -68°; C4-C5-O6-H17 55°; C2-C4-N7-C8 -54°; hydrogen bond O6-H···O1 2.23 Å	1.32
5	O1-C2-O3-H13 179°; O1-C2-C4-C5 -41°; C2-C4-C5-O6 -74°; C4-C5-O6-H17 158°; C2-C4-N7-C8 -148°	1.63